**Conformers of C=C[C@H]1[C@@](C#N)([C@H](O)c2nnsn2)CCC[C@]1(C)Br, computed (gas phase, atoms numbered as in the SMILES, hydrogens last, ±0.1 kcal/mol)**

{"conformer": "1", "shape": "C1-C2-C3-C4 113°; C3-C4-C7-O8 -52°; C4-C7-O8-H25 -93°; C4-C7-C9-N10 104°; C2 on C3 axial; C5 on C4 axial; C7 on C4 equatorial; C18 on C17 equatorial; Br19 on C17 axial; hydrogen bond O8-H···N10 2.16 Å", "energy_above_the_lowest_kcal_per_mol": 0.00}
{"conformer": "2", "shape": "C1-C2-C3-C4 -82°; C3-C4-C7-O8 -49°; C4-C7-O8-H25 -91°; C4-C7-C9-N10 -77°; C2 on C3 axial; C5 on C4 axial; C7 on C4 equatorial; C18 on C17 equatorial; Br19 on C17 axial; hydrogen bond O8-H···N13 2.21 Å", "energy_above_the_lowest_kcal_per_mol": 2.95}
{"conformer": "3", "shape": "C1-C2-C3-C4 101°; C3-C4-C7-O8 -58°; C4-C7-O8-H25 -70°; C4-C7-C9-N10 -89°; C2 on C3 equatorial; C5 on C4 equatorial; C7 on C4 axial; C18 on C17 axial; Br19 on C17 equatorial", "energy_above_the_lowest_kcal_per_mol": 2.95}
{"conformer": "4", "shape": "C1-C2-C3-C4 -82°; C3-C4-C7-O8 -48°; C4-C7-O8-H25 -96°; C4-C7-C9-N10 105°; C2 on C3 axial; C5 on C4 axial; C7 on C4 equatorial; C18 on C17 equatorial; Br19 on C17 axial; hydrogen bond O8-H···N10 2.13 Å", "energy_above_the_lowest_kcal_per_mol": 3.43}
{"conformer": "5", "shape": "C1-C2-C3-C4 119°; C3-C4-C7-O8 -173°; C4-C7-O8-H25 63°; C4-C7-C9-N10 -131°; C2 on C3 axial; C5 on C4 axial; C7 on C4 equatorial; C18 on C17 equatorial; Br19 on C17 axial", "energy_above_the_lowest_kcal_per_mol": 3.51}